Isomers, computed (gas phase, 298.15 K):

C14H11F (±1 kJ/mol)

isomer	ΔH relative to the lowest isomer listed (kJ/mol)
Fc1ccc(/C=C/c2ccccc2)cc1	0
Fc1ccc(/C=C\c2ccccc2)cc1	12

C6H8O3 (±0.8 kJ/mol)

isomer	ΔH relative to the lowest isomer listed (kJ/mol)
O=C(O)/C=C/C=C/CO	0
O=C(O)/C=C\C=C\CO	6
O=C(O)/C=C/C=C\CO	7
O=C(O)/C=C\C=C/CO	16

C10H8F3NO (±3 kJ/mol)

isomer	ΔH relative to the lowest isomer listed (kJ/mol)
NC(=O)c1cccc(/C=C/C(F)(F)F)c1	0
Cc1cccc(C#N)c1OCC(F)(F)F	74
N#C[C@@](O)(Cc1ccc(F)cc1)C(F)F	106
Nc1ccc(C=C=COC(F)(F)F)cc1	180